Calculated reaction thermochemistry (gas phase, 298.15 K, ±0.03 eV)

{"reaction": "C[SiH2]CS + chlorine, ClCl -> C[SiH2]C(S)Cl + hydrogen chloride, Cl", "heat_of_reaction_ev": -1.181}
{"reaction": "C[SiH2]CS + chlorine, ClCl -> SC[SiH2]CCl + hydrogen chloride, Cl", "heat_of_reaction_ev": -1.070}
{"reaction": "NC(C(=O)O)C(F)(F)F -> NCC(F)(F)F + carbon dioxide, O=C=O", "heat_of_reaction_ev": -0.478}
{"reaction": "NC(C(=O)O)C(F)(F)F + methylamine, CN -> CNC(=O)C(N)C(F)(F)F + water, O", "heat_of_reaction_ev": -0.399}
{"reaction": "O=CCNC(=O)NCS + methane, C -> acetaldehyde, CC=O + CNC(=O)NCS", "heat_of_reaction_ev": 0.196}
{"reaction": "O=CCNC(=O)NCS + water, O -> NCC=O + O=C(O)NCS", "heat_of_reaction_ev": 0.200}
{"reaction": "C=Cc1ccc(N)cc1 + water, O -> Nc1ccc(CCO)cc1", "heat_of_reaction_ev": -0.313}
{"reaction": "C=Cc1ccc(N)cc1 + chlorine, ClCl -> C=Cc1ccc(N)c(Cl)c1 + hydrogen chloride, Cl", "heat_of_reaction_ev": -1.327}